## Conformers, computed (gas phase, atoms numbered as in the SMILES, hydrogens last, ±0.4 kJ/mol)

### CC#C/C=C\C=C\CC#N

conformer: shape | energy above the lowest (kJ/mol)
1: C4-C5-C6-C7 -180°; C6-C7-C8-C9 0° | 0.00
2: C4-C5-C6-C7 -180°; C6-C7-C8-C9 123° | 3.17
3: C4-C5-C6-C7 -180°; C6-C7-C8-C9 -123° | 3.18
4: C4-C5-C6-C7 10°; C6-C7-C8-C9 0° | 13.18
5: C4-C5-C6-C7 32°; C6-C7-C8-C9 126° | 14.67

19
CC#C/C=C\C=C\CC#N conformer 1, 0.00 kJ/mol
C 1.8059 -0.3104 3.3024
C 1.3481 0.5905 2.2511
C 0.9637 1.3264 1.3718
C 0.5098 2.1886 0.3351
C -0.1623 1.7607 -0.7530
C -0.5018 0.3738 -0.9935
C -1.1684 -0.0358 -2.0795
C -1.5445 -1.4608 -2.3758
C -1.1144 -2.4000 -1.3412
N -0.7685 -3.1304 -0.5151
H 1.7803 0.1833 4.2718
H 1.1733 -1.1946 3.3494
H 2.8277 -0.6342 3.1116
H 0.7249 3.2433 0.4422
H -0.4686 2.4902 -1.4923
H -0.1903 -0.3462 -0.2448
H -1.4795 0.6845 -2.8273
H -1.1087 -1.7778 -3.3251
H -2.6266 -1.5511 -2.4877

19
CC#C/C=C\C=C\CC#N conformer 2, 3.17 kJ/mol
C -0.3621 -4.0165 -0.2351
C -0.5221 -2.7104 -0.8643
C -0.6557 -1.6295 -1.3902
C -0.8226 -0.3761 -2.0432
C -0.5801 0.8176 -1.4656
C -0.1170 0.9803 -0.1040
C 0.1173 2.1751 0.4528
C 0.5789 2.3402 1.8724
C 1.8345 3.0930 1.9543
N 2.8199 3.6951 2.0024
H -1.3121 -4.5472 -0.2065
H 0.0016 -3.9135 0.7852
H 0.3495 -4.6247 -0.7907
H -1.1666 -0.4043 -3.0684
H -0.7359 1.7151 -2.0508
H 0.0415 0.0756 0.4731
H -0.0288 3.0824 -0.1216
H -0.1660 2.8799 2.4600
H 0.7256 1.3677 2.3401

19
CC#C/C=C\C=C\CC#N conformer 3, 3.18 kJ/mol
C 0.3002 -3.2753 2.3560
C 0.7462 -1.9261 2.0270
C 1.1231 -0.8085 1.7582
C 1.5978 0.5024 1.4721
C 1.0894 1.3011 0.5125
C -0.0066 0.9291 -0.3569
C -0.4933 1.7360 -1.3078
C -1.6413 1.3541 -2.1978
C -1.2772 1.4205 -3.6166
N -0.9757 1.4864 -4.7305
H 0.4478 -3.4785 3.4150
H -0.7565 -3.4010 2.1284
H 0.8612 -4.0143 1.7868
H 2.4220 0.8621 2.0734
H 1.5253 2.2825 0.3743
H -0.4359 -0.0565 -0.2133
H -0.0603 2.7171 -1.4647
H -2.4882 2.0257 -2.0446
H -1.9780 0.3432 -1.9715

19
CC#C/C=C\C=C\CC#N conformer 4, 13.18 kJ/mol
C -2.3997 0.9033 2.4764
C -2.1679 0.3654 1.1406
C -1.9548 -0.0746 0.0333
C -1.7756 -0.5937 -1.2770
C -0.6032 -0.7730 -1.9202
C 0.7527 -0.4991 -1.4596
C 1.1333 -0.1820 -0.2152
C 2.5558 0.0853 0.1940
C 3.5150 -0.0249 -0.9035
N 4.2584 -0.1171 -1.7837
H -2.7032 1.9474 2.4210
H -1.4960 0.8440 3.0807
H -3.1860 0.3482 2.9843
H -2.6831 -0.8605 -1.8032
H -0.6715 -1.1631 -2.9272
H 1.5203 -0.5776 -2.2216
H 0.4070 -0.1048 0.5813
H 2.6410 1.0868 0.6199
H 2.8576 -0.6099 0.9798

### NS(=O)(=O)[C@@H](/C=C/c1nccnn1)[C@@H]1CCN1

1: H18-N1-S2-O3 -133°; N1-S2-C5-C6 -70°; S2-C5-C6-C7 114°; C6-C7-C8-N9 -2°; S2-C5-C14-C15 165°; hydrogen bond N17-H···O3 2.19 Å | 0.00
2: H18-N1-S2-O3 145°; N1-S2-C5-C6 -173°; S2-C5-C6-C7 -116°; C6-C7-C8-N9 -1°; S2-C5-C14-C15 -173° | 0.34
3: H18-N1-S2-O3 138°; N1-S2-C5-C6 62°; S2-C5-C6-C7 -123°; C6-C7-C8-N9 -2°; S2-C5-C14-C15 -78° | 0.89
4: H18-N1-S2-O3 -123°; N1-S2-C5-C6 53°; S2-C5-C6-C7 105°; C6-C7-C8-N9 3°; S2-C5-C14-C15 168°; hydrogen bond N17-H···O4 2.25 Å | 4.71
5: H18-N1-S2-O3 142°; N1-S2-C5-C6 55°; S2-C5-C6-C7 29°; C6-C7-C8-N9 -2°; S2-C5-C14-C15 -78° | 5.83

### NS(=O)(=O)[C@@H](/C=C/c1nccnn1)[C@H]1CCN1

1: H18-N1-S2-O3 9°; N1-S2-C5-C6 62°; S2-C5-C6-C7 -125°; C6-C7-C8-N9 1°; S2-C5-C14-C15 69° | 0.00
2: H18-N1-S2-O3 -123°; N1-S2-C5-C6 60°; S2-C5-C6-C7 -126°; C6-C7-C8-N9 -179°; S2-C5-C14-C15 69° | 2.10
3: H18-N1-S2-O3 -13°; N1-S2-C5-C6 -66°; S2-C5-C6-C7 105°; C6-C7-C8-N9 -2°; S2-C5-C14-C15 69° | 3.33
4: H18-N1-S2-O3 -10°; N1-S2-C5-C6 -60°; S2-C5-C6-C7 -108°; C6-C7-C8-N9 -6°; S2-C5-C14-C15 172° | 5.28
5: H18-N1-S2-O3 -4°; N1-S2-C5-C6 173°; S2-C5-C6-C7 -126°; C6-C7-C8-N9 3°; S2-C5-C14-C15 71° | 5.58

### NS(=O)(=O)[C@@H](/C=C\c1nccnn1)[C@H]1CCN1

1: H18-N1-S2-O3 -37°; N1-S2-C5-C6 -46°; S2-C5-C6-C7 -87°; C6-C7-C8-N9 -18°; S2-C5-C14-C15 -162°; hydrogen bond N1-H···N17 2.25 Å | 0.00
2: H18-N1-S2-O3 166°; N1-S2-C5-C6 55°; S2-C5-C6-C7 -106°; C6-C7-C8-N9 24°; S2-C5-C14-C15 68° | 4.02
3: H18-N1-S2-O3 -144°; N1-S2-C5-C6 -58°; S2-C5-C6-C7 -86°; C6-C7-C8-N9 -17°; S2-C5-C14-C15 174° | 8.36
4: H18-N1-S2-O3 0°; N1-S2-C5-C6 174°; S2-C5-C6-C7 -136°; C6-C7-C8-N9 14°; S2-C5-C14-C15 75° | 13.49
5: H18-N1-S2-O3 7°; N1-S2-C5-C6 -60°; S2-C5-C6-C7 -125°; C6-C7-C8-N9 -13°; S2-C5-C14-C15 78° | 13.65